Computed bond strengths of CN=C(C)CC1CCC1 (gas phase, 298.15 K, ±2 kJ/mol)

| bond | radicals formed | bond dissociation enthalpy (kJ/mol) |
| --- | --- | --- |
| C-H | CN=C(C)CC1[CH]CC1 + [H] | 419 |
| C-H | CN=C(C)CC1C[CH]C1 + [H] | 418 |
| C-H | CN=C(C)C[C]1CCC1 + [H] | 412 |
| C-H | [CH2]C(CC1CCC1)=NC + [H] | 384 |
| C-H | [CH2]N=C(C)CC1CCC1 + [H] | 367 |
| C-H | CN=C(C)[CH]C1CCC1 + [H] | 366 |
| C-C | CN=[C]CC1CCC1 + [CH3] | 364 |
| C-C | C[C]=NC + [CH2]C1CCC1 | 358 |
| C-C | [CH2]C(C)=NC + [CH]1CCC1 | 334 |
| C-N | [CH3] + CC(=[N])CC1CCC1 | 301 |